## Computed isomers (gas phase, 298.15 K)

### C8H10O3S (±0.5 kcal/mol)

| isomer | enthalpy above the lowest of these (kcal/mol) |
| --- | --- |
| CS(=O)(=O)c1ccc(C2CC2)o1 | 51.0 |
| CS(=O)(=O)c1cocc1C1CC1 | 51.0 |
| CC(=O)Cc1ccc([S@@](C)=O)o1 | 42.8 |
| CS(=O)(=O)[C@@H]1CCc2cocc21 | 32.3 |
| COc1ccccc1S(C)(=O)=O | 25.7 |
| COCc1ccc(OC(C)=O)s1 | 24.9 |
| COc1cccc(S(C)(=O)=O)c1 | 23.7 |
| CS(=O)(=O)c1cccc(CO)c1 | 18.1 |
| CS(=O)(=O)c1ccc(CO)cc1 | 18.1 |
| CS(=O)(=O)c1ccccc1CO | 17.2 |
| CC(=O)Oc1ccc(CCO)s1 | 13.6 |
| O=C(O)Cc1ccc(CCO)s1 | 0.0 |

### C12H12ClN (±0.2 kcal/mol)

| isomer | enthalpy above the lowest of these (kcal/mol) |
| --- | --- |
| Nc1ccc(/C=C/C=C\C=C\Cl)cc1 | 1.9 |
| Nc1ccc(/C=C/C=C\C=C/Cl)cc1 | 1.6 |
| Nc1ccc(/C=C/C=C/C=C/Cl)cc1 | 0.6 |
| Nc1ccc(/C=C/C=C/C=C\Cl)cc1 | 0.0 |

### C9H13NOSi (±0.2 kcal/mol)

| isomer | enthalpy above the lowest of these (kcal/mol) |
| --- | --- |
| C/N=C(/[SiH3])COc1ccccc1 | 1.0 |
| C/N=C(\[SiH3])COc1ccccc1 | 0.0 |